Calculated positions (nm), relaxed molecules. Atoms in the order of the SMILES, hydrogens last

16
C4H7ClF2OS
C 0.1055 -0.0828 -0.2107
S 0.1316 0.0689 -0.1182
O 0.2347 0.0386 -0.0159
C -0.0264 0.0778 -0.0280
C -0.0331 -0.0189 0.0884
Cl -0.1017 -0.1770 0.0421
C -0.1180 0.0355 0.2015
F -0.0583 0.1467 0.2510
F -0.2400 0.0727 0.1557
H 0.0169 -0.0727 -0.2732
H 0.0959 -0.1665 -0.1422
H 0.1939 -0.0946 -0.2729
H -0.1095 0.0663 -0.0974
H -0.0273 0.1794 0.0113
H 0.0676 -0.0370 0.1264
H -0.1316 -0.0361 0.2822

Bonds of each atom but hydrogen, with their lengths:
C1: S2 0.1796, H10 0.1089, H11 0.1086, H12 0.1087
S2: C1 0.1796, O3 0.1484, C4 0.1822
O3: S2 0.1484
C4: S2 0.1822, C5 0.1515, H13 0.1089, H14 0.1089
C5: C4 0.1515, Cl6 0.1785, C7 0.1515, H15 0.1091
Cl6: C5 0.1785
C7: C5 0.1515, F8 0.1356, F9 0.1355, H16 0.1087
F8: C7 0.1356
F9: C7 0.1355

Double bond: S2=O3

SMILES: C[S@](=O)C[C@H](Cl)C(F)F

---

32
C13H16O3
C -0.3432 -0.0988 0.3175
O -0.2027 -0.1144 0.3118
C -0.1368 -0.0437 0.2163
C 0.0018 -0.0601 0.2134
C 0.0776 0.0077 0.1194
C 0.0178 0.0926 0.0259
C 0.1000 0.1616 -0.0806
C 0.0710 0.3098 -0.0754
O 0.0228 0.3737 -0.1658
C 0.0774 0.1046 -0.2207
C 0.0855 -0.0471 -0.2261
C 0.2185 -0.1047 -0.1831
C 0.2219 -0.2536 -0.1601
O 0.3168 -0.0355 -0.1672
C -0.1203 0.1084 0.0305
C -0.1982 0.0413 0.1246
H -0.3902 -0.1299 0.2239
H -0.3706 0.0045 0.3393
H -0.3771 -0.1631 0.3980
H 0.0477 -0.1259 0.2858
H 0.1851 -0.0056 0.1179
H 0.2054 0.1501 -0.0537
H 0.0953 0.3582 0.0210
H 0.1511 0.1482 -0.2881
H -0.0205 0.1365 -0.2564
H 0.0074 -0.0929 -0.1647
H 0.0674 -0.0823 -0.3280
H 0.3244 -0.2873 -0.1486
H 0.1734 -0.3065 -0.2422
H 0.1656 -0.2761 -0.0695
H -0.1691 0.1740 -0.0406
H -0.3051 0.0564 0.1253

Bonds of each atom but hydrogen, with their lengths:
C1: O2 0.1415, H17 0.1093, H18 0.1091, H19 0.1085
O2: C1 0.1415, C3 0.1359
C3: O2 0.1359, C4 0.1396, C16 0.1393
C4: C3 0.1396, C5 0.1385, H20 0.1081
C5: C4 0.1385, C6 0.1397, H21 0.1083
C6: C5 0.1397, C7 0.1512, C15 0.1391
C7: C6 0.1512, C8 0.1511, C10 0.1529, H22 0.1094
C8: C7 0.1511, O9 0.1207, H23 0.1106
O9: C8 0.1207
C10: C7 0.1529, C11 0.1520, H24 0.1090, H25 0.1090
C11: C10 0.1520, C12 0.1512, H26 0.1094, H27 0.1093
C12: C11 0.1512, C13 0.1507, O14 0.1213
C13: C12 0.1507, H28 0.1085, H29 0.1090, H30 0.1090
O14: C12 0.1213
C15: C6 0.1391, C16 0.1394, H31 0.1084
C16: C3 0.1393, C15 0.1394, H32 0.1080

Double bonds: C8=O9, C12=O14
Aromatic bonds: C3:C4, C3:C16, C4:C5, C5:C6, C6:C15, C15:C16

SMILES: COc1ccc([C@H](C=O)CCC(C)=O)cc1

---

30
C12H16SSi
C 0.2090 -0.2186 0.0200
C 0.0875 -0.1649 0.0293
C 0.0596 -0.0199 0.0059
S 0.0035 0.0619 0.1605
C 0.1418 0.0365 0.2641
C 0.1613 0.1020 0.3796
Si 0.3064 0.0650 0.4877
C -0.0484 0.0032 -0.0967
C -0.0207 0.0746 -0.2128
C -0.1193 0.0950 -0.3088
C -0.2480 0.0448 -0.2912
C -0.3542 0.0643 -0.3956
C -0.2755 -0.0260 -0.1740
C -0.1774 -0.0468 -0.0781
H 0.2255 -0.3239 0.0372
H 0.2950 -0.1583 -0.0064
H 0.0022 -0.2262 0.0559
H 0.1508 0.0304 -0.0263
H 0.2106 -0.0404 0.2303
H 0.0891 0.1779 0.4085
H 0.3884 -0.0385 0.4215
H 0.3886 0.1858 0.5094
H 0.2639 0.0157 0.6204
H 0.0786 0.1147 -0.2283
H -0.0959 0.1510 -0.3984
H -0.3270 0.1438 -0.4648
H -0.4498 0.0898 -0.3500
H -0.3687 -0.0270 -0.4535
H -0.3751 -0.0652 -0.1577
H -0.2016 -0.1010 0.0124

Bonds of each atom but hydrogen, with their lengths:
C1: C2 0.1332, H15 0.1080, H16 0.1083
C2: C1 0.1332, C3 0.1495, H17 0.1084
C3: C2 0.1495, S4 0.1837, C8 0.1507, H18 0.1090
S4: C3 0.1837, C5 0.1747
C5: S4 0.1747, C6 0.1342, H19 0.1086
C6: C5 0.1342, Si7 0.1847, H20 0.1087
Si7: C6 0.1847, H21 0.1477, H22 0.1477, H23 0.1478
C8: C3 0.1507, C9 0.1391, C14 0.1396
C9: C8 0.1391, C10 0.1391, H24 0.1082
C10: C9 0.1391, C11 0.1393, H25 0.1082
C11: C10 0.1393, C12 0.1502, C13 0.1397
C12: C11 0.1502, H26 0.1089, H27 0.1089, H28 0.1091
C13: C11 0.1397, C14 0.1388, H29 0.1083
C14: C8 0.1396, C13 0.1388, H30 0.1082

Double bonds: C1=C2, C5=C6
Aromatic bonds: C8:C9, C8:C14, C9:C10, C10:C11, C11:C13, C13:C14

SMILES: C=C[C@H](S/C=C/[SiH3])c1ccc(C)cc1

---

20
C8H8FNOSi
N 0.1765 0.4960 0.0453
C 0.1482 0.3845 0.0314
C 0.1134 0.2463 0.0146
C 0.1851 0.1672 -0.0752
C 0.1505 0.0337 -0.0909
C 0.0455 -0.0230 -0.0178
Si 0.0052 -0.2032 -0.0396
O -0.1527 -0.2271 -0.0819
C -0.2508 -0.2618 0.0076
F -0.2716 -0.1586 0.0976
C -0.0251 0.0582 0.0719
C 0.0080 0.1919 0.0882
H 0.2663 0.2106 -0.1317
H 0.2059 -0.0268 -0.1617
H 0.0288 -0.2780 0.0856
H 0.0880 -0.2552 -0.1495
H -0.3438 -0.2771 -0.0464
H -0.2231 -0.3491 0.0668
H -0.1074 0.0172 0.1288
H -0.0470 0.2543 0.1572

Bonds of each atom but hydrogen, with their lengths:
N1: C2 0.1159
C2: N1 0.1159, C3 0.1435
C3: C2 0.1435, C4 0.1395, C12 0.1396
C4: C3 0.1395, C5 0.1388, H13 0.1080
C5: C4 0.1388, C6 0.1399, H14 0.1084
C6: C5 0.1399, Si7 0.1859, C11 0.1401
Si7: C6 0.1859, O8 0.1652, H15 0.1477, H16 0.1471
O8: Si7 0.1652, C9 0.1373
C9: O8 0.1373, F10 0.1385, H17 0.1086, H18 0.1091
F10: C9 0.1385
C11: C6 0.1401, C12 0.1387, H19 0.1081
C12: C3 0.1396, C11 0.1387, H20 0.1081

Triple bond: N1#C2
Aromatic bonds: C3:C4, C3:C12, C4:C5, C5:C6, C6:C11, C11:C12

SMILES: N#Cc1ccc([SiH2]OCF)cc1

---

34
C14H18NP
C -0.1244 -0.2876 0.5138
P -0.2374 -0.1909 0.4054
C -0.3062 -0.0778 0.5331
C -0.1163 -0.0792 0.3305
C -0.1094 -0.0599 0.1975
C -0.0137 0.0287 0.1344
C -0.0033 0.0524 0.0017
C -0.0914 -0.0002 -0.1006
C -0.0719 0.0089 -0.2339
C 0.0459 0.0606 -0.3041
C 0.0295 0.1273 -0.4261
C 0.1377 0.1777 -0.4964
C 0.2676 0.1608 -0.4479
N 0.3764 0.2161 -0.5154
C 0.2856 0.0917 -0.3280
C 0.1766 0.0424 -0.2578
H -0.0645 -0.3551 0.4529
H -0.1836 -0.3476 0.5829
H -0.0580 -0.2230 0.5713
H -0.3701 -0.1347 0.6008
H -0.3671 -0.0015 0.4851
H -0.2276 -0.0292 0.5913
H -0.0469 -0.0256 0.3952
H -0.1784 -0.1146 0.1342
H 0.0554 0.0792 0.2009
H 0.0747 0.1197 -0.0313
H -0.1838 -0.0459 -0.0678
H -0.1526 -0.0250 -0.2979
H -0.0703 0.1409 -0.4657
H 0.1218 0.2304 -0.5896
H 0.3622 0.2288 -0.6142
H 0.4644 0.1709 -0.4965
H 0.3857 0.0755 -0.2902
H 0.1937 -0.0143 -0.1674

Bonds of each atom but hydrogen, with their lengths:
C1: P2 0.1840, H17 0.1089, H18 0.1090, H19 0.1090
P2: C1 0.1840, C3 0.1839, C4 0.1810
C3: P2 0.1839, H20 0.1091, H21 0.1088, H22 0.1092
C4: P2 0.1810, C5 0.1346, H23 0.1090
C5: C4 0.1346, C6 0.1449, H24 0.1084
C6: C5 0.1449, C7 0.1352, H25 0.1084
C7: C6 0.1352, C8 0.1449, H26 0.1082
C8: C7 0.1449, C9 0.1350, H27 0.1082
C9: C8 0.1350, C10 0.1466, H28 0.1084
C10: C9 0.1466, C11 0.1400, C16 0.1398
C11: C10 0.1400, C12 0.1385, H29 0.1082
C12: C11 0.1385, C13 0.1397, H30 0.1082
C13: C12 0.1397, N14 0.1395, C15 0.1396
N14: C13 0.1395, H31 0.1006, H32 0.1007
C15: C13 0.1396, C16 0.1387, H33 0.1082
C16: C10 0.1398, C15 0.1387, H34 0.1081

Double bonds: C4=C5, C6=C7, C8=C9
Aromatic bonds: C10:C11, C10:C16, C11:C12, C12:C13, C13:C15, C15:C16

SMILES: CP(C)/C=C/C=C\C=C/c1ccc(N)cc1

---

20
C6H10O3S
O -0.0068 0.1935 -0.0818
C -0.0548 0.0866 -0.1108
C -0.0523 -0.0355 -0.0283
C 0.0092 -0.0359 0.0902
C 0.0177 -0.1550 0.1795
C 0.1615 -0.1915 0.2122
O 0.2173 -0.0832 0.2850
O -0.1194 0.0642 -0.2275
C -0.1281 0.1778 -0.3133
S -0.2539 0.2968 -0.2646
H -0.1022 -0.1227 -0.0681
H 0.0572 0.0554 0.1236
H -0.0315 -0.2407 0.1334
H -0.0332 -0.1335 0.2738
H 0.2174 -0.2091 0.1199
H 0.1632 -0.2831 0.2718
H 0.3103 -0.1006 0.2997
H -0.1577 0.1388 -0.4100
H -0.0314 0.2266 -0.3191
H -0.1823 0.3511 -0.1655

Bonds of each atom but hydrogen, with their lengths:
O1: C2 0.1207
C2: O1 0.1207, C3 0.1474, O8 0.1353
C3: C2 0.1474, C4 0.1335, H11 0.1081
C4: C3 0.1335, C5 0.1491, H12 0.1084
C5: C4 0.1491, C6 0.1519, H13 0.1090, H14 0.1093
C6: C5 0.1519, O7 0.1419, H15 0.1093, H16 0.1093
O7: C6 0.1419, H17 0.0957
O8: C2 0.1353, C9 0.1426
C9: O8 0.1426, S10 0.1799, H18 0.1084, H19 0.1085
S10: C9 0.1799, H20 0.1338

Double bonds: O1=C2, C3=C4

SMILES: O=C(/C=C/CCO)OCS

---

22
C6H9ClF3NO2
C 0.0881 -0.1864 0.2537
C 0.1620 -0.1208 0.1401
O 0.2806 -0.1357 0.1198
N 0.0836 -0.0411 0.0595
C 0.1432 0.0422 -0.0381
Cl 0.2000 0.2000 0.0347
C 0.0520 0.0723 -0.1558
C -0.0714 0.1537 -0.1236
O -0.1588 0.0834 -0.0317
C -0.2654 0.0246 -0.0871
F -0.2322 -0.0606 -0.1849
F -0.3502 0.1127 -0.1408
F -0.3291 -0.0428 0.0070
H -0.0118 -0.2178 0.2239
H 0.1452 -0.2717 0.2883
H 0.0786 -0.1148 0.3354
H -0.0109 -0.0211 0.0873
H 0.2351 -0.0055 -0.0706
H 0.1096 0.1284 -0.2294
H 0.0233 -0.0227 -0.2009
H -0.1265 0.1777 -0.2142
H -0.0451 0.2460 -0.0728

Bonds of each atom but hydrogen, with their lengths:
C1: C2 0.1506, H14 0.1089, H15 0.1083, H16 0.1090
C2: C1 0.1506, O3 0.1212, N4 0.1378
O3: C2 0.1212
N4: C2 0.1378, C5 0.1415, H17 0.1005
C5: N4 0.1415, Cl6 0.1828, C7 0.1519, H18 0.1085
Cl6: C5 0.1828
C7: C5 0.1519, C8 0.1513, H19 0.1090, H20 0.1090
C8: C7 0.1513, O9 0.1450, H21 0.1087, H22 0.1086
O9: C8 0.1450, C10 0.1338
C10: O9 0.1338, F11 0.1339, F12 0.1336, F13 0.1321
F11: C10 0.1339
F12: C10 0.1336
F13: C10 0.1321

Double bond: C2=O3

SMILES: CC(=O)N[C@H](Cl)CCOC(F)(F)F

---

23
C8H11NO3
C -0.0371 -0.3304 -0.0551
C 0.0457 -0.2295 -0.0249
C -0.0035 -0.1006 0.0199
C 0.0709 0.0074 0.0517
C 0.2213 0.0138 0.0442
N 0.2718 0.0958 -0.0657
C 0.0055 0.1339 0.0931
O 0.0720 0.2298 0.1274
C -0.1460 0.1453 0.0917
C -0.1996 0.1507 -0.0488
O -0.1357 0.1775 -0.1469
O -0.3316 0.1234 -0.0523
H -0.1444 -0.3190 -0.0465
H 0.0003 -0.4257 -0.0892
H 0.1524 -0.2438 -0.0348
H -0.1116 -0.0938 0.0260
H 0.2631 -0.0861 0.0352
H 0.2593 0.0564 0.1370
H 0.2303 0.0658 -0.1530
H 0.2426 0.1916 -0.0513
H -0.1947 0.0647 0.1463
H -0.1719 0.2392 0.1405
H -0.3590 0.1334 -0.1444

Bonds of each atom but hydrogen, with their lengths:
C1: C2 0.1340, H13 0.1082, H14 0.1079
C2: C1 0.1340, C3 0.1451, H15 0.1081
C3: C2 0.1451, C4 0.1349, H16 0.1085
C4: C3 0.1349, C5 0.1507, C7 0.1483
C5: C4 0.1507, N6 0.1461, H17 0.1087, H18 0.1090
N6: C5 0.1461, H19 0.1012, H20 0.1012
C7: C4 0.1483, O8 0.1216, C9 0.1519
O8: C7 0.1216
C9: C7 0.1519, C10 0.1505, H21 0.1089, H22 0.1089
C10: C9 0.1505, O11 0.1201, O12 0.1348
O11: C10 0.1201
O12: C10 0.1348, H23 0.0966

Double bonds: C1=C2, C3=C4, C7=O8, C10=O11

SMILES: C=C/C=C(\CN)C(=O)CC(=O)O